Computed conformers (isolated molecules, atoms numbered as in the SMILES, hydrogens last, from a machine-learned potential, ±0.004 eV):

**CC(=O)NCC(=O)/C=C(\O)c1ccccc1**

conformer	shape	relative energy (eV)
1	C1-C2-N4-C5 178°; C2-N4-C5-C6 -175°; N4-C5-C6-O7 0°; C5-C6-C8-C9 -180°; C8-C9-O10-H24 0°; hydrogen bond O10-H···O7 1.65 Å	0.000
2	C1-C2-N4-C5 176°; C2-N4-C5-C6 -174°; N4-C5-C6-O7 -2°; C5-C6-C8-C9 -179°; C8-C9-O10-H24 0°; hydrogen bond O10-H···O7 1.65 Å	0.002
3	C1-C2-N4-C5 -175°; C2-N4-C5-C6 168°; N4-C5-C6-O7 1°; C5-C6-C8-C9 178°; C8-C9-O10-H24 0°; hydrogen bond O10-H···O7 1.65 Å	0.005
4	C1-C2-N4-C5 -180°; C2-N4-C5-C6 94°; N4-C5-C6-O7 117°; C5-C6-C8-C9 178°; C8-C9-O10-H24 1°; hydrogen bond O10-H···O7 1.64 Å	0.065
5	C1-C2-N4-C5 180°; C2-N4-C5-C6 93°; N4-C5-C6-O7 115°; C5-C6-C8-C9 178°; C8-C9-O10-H24 1°; hydrogen bond O10-H···O7 1.64 Å	0.066

**CC(=O)NCC(=O)/C=C(/O)c1ccncc1**

conformer	shape	relative energy (eV)
1	C1-C2-N4-C5 -177°; C2-N4-C5-C6 178°; N4-C5-C6-O7 1°; C5-C6-C8-C9 -179°; C8-C9-O10-H24 -172°	0.000
2	C1-C2-N4-C5 177°; C2-N4-C5-C6 -176°; N4-C5-C6-O7 0°; C5-C6-C8-C9 178°; C8-C9-O10-H24 -173°	0.001
3	C1-C2-N4-C5 179°; C2-N4-C5-C6 -178°; N4-C5-C6-O7 0°; C5-C6-C8-C9 180°; C8-C9-O10-H24 4°	0.012
4	C1-C2-N4-C5 168°; C2-N4-C5-C6 -78°; N4-C5-C6-O7 -17°; C5-C6-C8-C9 -36°; C8-C9-O10-H24 -6°	0.056
5	C1-C2-N4-C5 -177°; C2-N4-C5-C6 170°; N4-C5-C6-O7 4°; C5-C6-C8-C9 -1°; C8-C9-O10-H24 -2°	0.066

**CC(=O)O/C(O)=C/C(=O)CC1CCC1**

conformer	shape	relative energy (eV)
1	C1-C2-O4-C5 -179°; C2-O4-C5-O6 -175°; O4-C5-O6-H18 -179°; C5-C7-C8-O9 -1°; C7-C8-C10-C11 -92°; hydrogen bond O6-H···O9 1.53 Å	0.000
2	C1-C2-O4-C5 -178°; C2-O4-C5-O6 -171°; O4-C5-O6-H18 -179°; C5-C7-C8-O9 0°; C7-C8-C10-C11 -78°; hydrogen bond O6-H···O9 1.55 Å	0.000
3	C1-C2-O4-C5 -180°; C2-O4-C5-O6 -180°; O4-C5-O6-H18 180°; C5-C7-C8-O9 0°; C7-C8-C10-C11 -167°; hydrogen bond O6-H···O9 1.56 Å	0.001
4	C1-C2-O4-C5 -179°; C2-O4-C5-O6 179°; O4-C5-O6-H18 180°; C5-C7-C8-O9 0°; C7-C8-C10-C11 77°; hydrogen bond O6-H···O9 1.54 Å	0.026

**CC(=O)O/C(O)=C/C(=O)CCF**

conformer	shape	relative energy (eV)
1	C1-C2-O4-C5 -178°; C2-O4-C5-O6 -174°; O4-C5-O6-H16 -179°; C5-C7-C8-O9 0°; C7-C8-C10-C11 136°; hydrogen bond O6-H···O9 1.55 Å	0.000
2	C1-C2-O4-C5 -180°; C2-O4-C5-O6 -176°; O4-C5-O6-H16 -180°; C5-C7-C8-O9 0°; C7-C8-C10-C11 179°; hydrogen bond O6-H···O9 1.57 Å	0.003
3	C1-C2-O4-C5 178°; C2-O4-C5-O6 179°; O4-C5-O6-H16 -180°; C5-C7-C8-O9 -1°; C7-C8-C10-C11 -60°; hydrogen bond O6-H···O9 1.56 Å	0.045
4	C1-C2-O4-C5 -179°; C2-O4-C5-O6 -173°; O4-C5-O6-H16 -179°; C5-C7-C8-O9 -1°; C7-C8-C10-C11 -59°; hydrogen bond O6-H···O9 1.56 Å	0.046
5	C1-C2-O4-C5 -178°; C2-O4-C5-O6 -119°; O4-C5-O6-H16 -178°; C5-C7-C8-O9 -1°; C7-C8-C10-C11 -70°; hydrogen bond O6-H···O9 1.59 Å	0.077

**CC(=O)O/C(O)=C\C(=O)CCF**

conformer	shape	relative energy (eV)
1	C1-C2-O4-C5 -161°; C2-O4-C5-O6 -121°; O4-C5-O6-H16 7°; C5-C7-C8-O9 -2°; C7-C8-C10-C11 -179°	0.000
2	C1-C2-O4-C5 180°; C2-O4-C5-O6 -3°; O4-C5-O6-H16 3°; C5-C7-C8-O9 0°; C7-C8-C10-C11 180°; hydrogen bond O6-H···O3 1.70 Å	0.022
3	C1-C2-O4-C5 -180°; C2-O4-C5-O6 -16°; O4-C5-O6-H16 16°; C5-C7-C8-O9 -3°; C7-C8-C10-C11 180°; hydrogen bond O6-H···O3 1.72 Å	0.022
4	C1-C2-O4-C5 173°; C2-O4-C5-O6 41°; O4-C5-O6-H16 -36°; C5-C7-C8-O9 166°; C7-C8-C10-C11 106°; hydrogen bond O6-H···O3 1.81 Å	0.030
5	C1-C2-O4-C5 179°; C2-O4-C5-O6 14°; O4-C5-O6-H16 -13°; C5-C7-C8-O9 2°; C7-C8-C10-C11 -157°; hydrogen bond O6-H···O3 1.71 Å	0.040

**CC(=O)O/C(O)=C/C(=O)CCN**

conformer	shape	relative energy (eV)
1	C1-C2-O4-C5 -179°; C2-O4-C5-O6 -176°; O4-C5-O6-H16 -180°; C5-C7-C8-O9 0°; C7-C8-C10-C11 176°; hydrogen bond O6-H···O9 1.56 Å	0.000
2	C1-C2-O4-C5 -178°; C2-O4-C5-O6 -170°; O4-C5-O6-H16 -179°; C5-C7-C8-O9 0°; C7-C8-C10-C11 -170°; hydrogen bond O6-H···O9 1.57 Å	0.030
3	C1-C2-O4-C5 -179°; C2-O4-C5-O6 -173°; O4-C5-O6-H16 -179°; C5-C7-C8-O9 0°; C7-C8-C10-C11 91°; hydrogen bond O6-H···O9 1.54 Å	0.050
4	C1-C2-O4-C5 -179°; C2-O4-C5-O6 -171°; O4-C5-O6-H16 -179°; C5-C7-C8-O9 0°; C7-C8-C10-C11 -171°; hydrogen bond O6-H···O9 1.56 Å	0.068